# Calculated reaction enthalpies from bond strengths (gas phase, 298.15 K, bond dissociation enthalpies in kJ/mol, from a machine-learned potential, ±2 kJ/mol)

C#Cc1ccc2cccnc2c1 + CCl -> C#Cc1ccc2ccc(C)nc2c1 + Cl
Broken: C-H in C#Cc1ccc2cccnc2c1 445, C-Cl in CCl 350
Formed: C-C in C#Cc1ccc2ccc(C)nc2c1 416, H-Cl in Cl 431
ΔH = 795 - 847 = -52 kJ/mol